Reaction energies, calculated (isolated molecules, 298.15 K, ±0.8 kcal/mol)

reaction                                                                                      type                                                                ΔH (kcal/mol)  ΔG (kcal/mol)
CC(=O)NCF + CC[Si](C)(C)C → CC(=O)NC(F)C[Si](C)(C)C + methane, C                              reverse of the exchange of groups with methane                      -9.7           -6.4
CS(=O)c1ccc2cc(C(C)(C)C)oc2c1 + water, O → CSc1ccc2cc(C(C)(C)C)oc2c1 + hydrogen peroxide, OO  reverse of the oxidation of the sulfur atom with hydrogen peroxide  51.5           50.0